Electron affinities of radicals, calculated (isolated molecules, 298.15 K, from a machine-learned potential, ±0.6 kcal/mol):

| radical | anion | electron affinity (kcal/mol) |
| --- | --- | --- |
| CC1CC[N]CN1C | CC1CC[N-]CN1C | 23.9 |
| [NH]Cc1cnccc1Cl | [NH-]Cc1cnccc1Cl | 30.8 |
| O=S(=O)([CH]F)NCBr | O=S(=O)([CH-]F)NCBr | 55.4 |
| O=C(O)[C](O)C(=O)Cc1ccc(F)cc1 | O=C(O)[C-](O)C(=O)Cc1ccc(F)cc1 | 65.0 |
| O=C(O)C(O)C(=O)[CH]c1ccc(F)cc1 | O=C(O)C(O)C(=O)[CH-]c1ccc(F)cc1 | 67.0 |
| O=C(O)[CH]C(=O)c1cccc(Cl)c1 | O=C(O)[CH-]C(=O)c1cccc(Cl)c1 | 82.3 |
| [O]C(=O)CC(=O)c1cccc(Cl)c1 | O=C([O-])CC(=O)c1cccc(Cl)c1 | 92.9 |
| [O]C(=O)C(O)C(=O)Cc1ccc(F)cc1 | O=C([O-])C(O)C(=O)Cc1ccc(F)cc1 | 99.7 |
| [O]S(=O)(=O)OCC(=O)CC(F)(F)F | O=C(COS(=O)(=O)[O-])CC(F)(F)F | 125.6 |